Isomers (calculated, gas phase, 298.15 K)

C7H8FNO (±0.8 kJ/mol):

isomer	ΔH relative to the lowest isomer listed (kJ/mol)
FC[C@@H]1N[C@@H]1c1ccco1	4.8
FC[C@@H]1N[C@H]1c1ccco1	0.0

C18H25FN2O2 (±1.4 kJ/mol):

isomer	ΔH relative to the lowest isomer listed (kJ/mol)
O=C(Oc1ccc(F)[nH]1)C1(/C=N\C2CCCCC2)CCCCC1	37.3
O=C(Oc1ccc(F)[nH]1)C1(/C=N/C2CCCCC2)CCCCC1	0.0

C10H14N2S (±1 kJ/mol):

isomer	ΔH relative to the lowest isomer listed (kJ/mol)
C[C@@H]1c2nsc(N)c2C[C@H]2CC[C@@H]21	20.4
C[C@@H]1c2nsc(N)c2C[C@@H]2CC[C@H]21	16.7
C[C@@H]1c2nsc(N)c2C[C@H]2CC[C@H]21	2.8
C[C@@H]1c2nsc(N)c2C[C@@H]2CC[C@@H]21	0.0

C11H17Cl (±0.9 kJ/mol):

isomer	ΔH relative to the lowest isomer listed (kJ/mol)
C=CC[C@@H](C=C)C[C@H](C=C)CCl	4.8
C=CC[C@@H](C=C)C[C@@H](C=C)CCl	0.0

C7H14O3 (±1.9 kJ/mol):

isomer	ΔH relative to the lowest isomer listed (kJ/mol)
OCCC[C@@H](CO)[C@@H]1CO1	181.4
COC(=O)COCC(C)C	60.6
COCCC(=O)OC(C)C	39.2
CC(C)COC(=O)CCO	0.0

C7H14OS (±1.7 kJ/mol):

isomer	ΔH relative to the lowest isomer listed (kJ/mol)
CO[C@H]1CC[C@H](S)CC1	32.7
CS[C@@H]1CC[C@@H](CO)C1	31.5
CS[C@H]1CC[C@@H](O)CC1	0.0